## Dissociation curves, calculated (isolated molecules, molecules kept rigid in the shapes that they have in contact, zero with the same shapes far apart, machine-learned potential, ±0.4 kJ/mol)

### CC(=N)OCO and C#C (acetylene), C···C

distance (Å): interaction energy (kJ/mol)
3.04: -10.6
3.24: -16.0
3.44: -17.3
3.64: -16.6
3.84: -14.9
4.14: -11.9
4.44: -9.2
4.94: -5.9
5.44: -3.8
6.44: -1.7
7.44: -0.9
9.44: -0.3

### N/N=C/S and FC(F)F (fluoroform), N···C

2.88: -8.7
3.08: -17.3
3.28: -19.2
3.48: -18.2
3.68: -16.0
3.98: -12.5
4.28: -9.6
4.78: -6.1
5.28: -4.0
6.28: -2.0
7.28: -1.2
9.28: -0.5

### FC1=CCCC1 and CC(=O)O (acetic acid), C···H

1.89: -9.7
2.09: -22.3
2.29: -25.1
2.49: -23.7
2.69: -20.7
2.99: -15.8
3.29: -11.7
3.79: -7.0
4.29: -4.4
5.29: -2.0
6.29: -1.1
8.29: -0.4

### C[NH3+] (methylammonium) and CC(C)=O (acetone), H···O

1.24: -55.5
1.44: -98.3
1.64: -107.4
1.84: -102.7
2.04: -92.9
2.34: -77.0
2.64: -63.4
3.14: -47.0
3.64: -36.3
4.64: -23.5
5.64: -16.5
7.64: -9.4